Electron affinities of radicals (computed, isolated molecules, 298.15 K, machine-learned potential, ±0.02 eV)

radical             anion                electron affinity (eV)
C=CCC1C=CCC[C]1C=O  C=CCC1C=CCC[C-]1C=O  1.828